**Geometry, computed (isolated molecules, Å, at the energy minimum)**

**c1ncn(CS[C@@H]2CCC[C@H]3CCNC[C@@H]32)n1, C12H20N4S**

37
C12H20N4S
C 0.88 2.34 -3.44
N 0.29 1.46 -4.29
C 0.78 0.30 -3.88
N 1.63 0.48 -2.86
C 2.34 -0.49 -2.07
S 1.35 -1.30 -0.80
C 1.11 0.12 0.34
C 1.93 -0.09 1.62
C 1.38 -1.25 2.45
C -0.10 -1.05 2.76
C -0.93 -0.83 1.50
C -2.40 -0.58 1.81
C -3.19 -0.25 0.55
N -2.64 0.85 -0.22
C -1.24 0.62 -0.54
C -0.36 0.33 0.68
N 1.70 1.80 -2.55
H 0.71 3.40 -3.47
H 0.56 -0.67 -4.29
H 3.20 0.01 -1.63
H 2.70 -1.29 -2.73
H 1.48 0.99 -0.20
H 1.87 0.83 2.21
H 2.98 -0.26 1.37
H 1.95 -1.35 3.37
H 1.51 -2.18 1.89
H -0.22 -0.17 3.40
H -0.50 -1.90 3.32
H -0.87 -1.74 0.88
H -2.47 0.27 2.51
H -2.83 -1.45 2.32
H -4.23 -0.02 0.80
H -3.21 -1.13 -0.10
H -2.72 1.71 0.31
H -1.19 -0.23 -1.23
H -0.85 1.49 -1.08
H -0.39 1.22 1.32

Rotational constants (GHz): 0.660, 0.326, 0.250

**c1ncnc(CCCC2CCC2)n1, C10H15N3**

28
C10H15N3
C -3.55 1.54 2.44
N -3.15 1.81 3.68
C -2.06 1.12 4.05
N -1.41 0.24 3.31
C -1.91 0.05 2.08
C -1.19 -0.89 1.18
C -0.10 -0.15 0.40
C 0.68 -1.08 -0.52
C 1.75 -0.36 -1.31
C 2.52 -1.13 -2.41
C 2.50 0.16 -3.26
C 1.32 0.65 -2.40
N -2.99 0.68 1.60
H -4.43 2.07 2.09
H -1.69 1.30 5.05
H -1.90 -1.33 0.48
H -0.74 -1.68 1.78
H 0.58 0.32 1.10
H -0.56 0.64 -0.19
H -0.01 -1.56 -1.22
H 1.13 -1.89 0.07
H 2.46 0.11 -0.63
H 3.48 -1.57 -2.15
H 1.88 -1.90 -2.85
H 3.39 0.75 -3.08
H 2.34 0.06 -4.33
H 1.28 1.71 -2.13
H 0.36 0.36 -2.83

Rotational constants (GHz): 2.529, 0.274, 0.266

**c1ncnc(NC[C@@H]2CCN[C@@H]3NCCC[C@H]3C2)n1, C13H22N6**

41
C13H22N6
C 4.39 -3.22 2.36
N 5.24 -2.20 2.15
C 4.62 -1.07 1.81
N 3.31 -0.88 1.67
C 2.58 -1.99 1.89
N 1.25 -1.91 1.75
C 0.53 -0.69 1.45
C -0.88 -1.02 0.96
C -0.91 -1.87 -0.31
C 0.04 -1.44 -1.43
N 0.18 0.01 -1.59
C -1.04 0.80 -1.59
N -0.78 1.90 -2.52
C -1.87 2.88 -2.57
C -2.20 3.47 -1.21
C -2.49 2.34 -0.22
C -1.36 1.31 -0.17
C -1.76 0.22 0.83
N 3.08 -3.19 2.25
H 4.84 -4.16 2.64
H 5.25 -0.20 1.64
H 0.74 -2.73 2.03
H 0.47 -0.05 2.33
H 1.08 -0.14 0.68
H -1.35 -1.62 1.75
H -0.67 -2.91 -0.08
H -1.93 -1.86 -0.68
H -0.29 -1.93 -2.35
H 1.04 -1.82 -1.21
H 0.62 0.18 -2.49
H -1.91 0.26 -1.99
H 0.06 2.37 -2.20
H -2.75 2.37 -2.98
H -1.59 3.65 -3.28
H -1.35 4.06 -0.86
H -3.05 4.14 -1.28
H -2.66 2.74 0.78
H -3.41 1.84 -0.53
H -0.44 1.79 0.17
H -1.85 0.70 1.81
H -2.77 -0.12 0.57

Rotational constants (GHz): 0.886, 0.169, 0.163

**c1ncnc(NC[C@@H]2CCN[C@H]3NCCC[C@@H]3C2)n1, C13H22N6**

41
C13H22N6
C -1.24 4.84 1.72
N -2.51 4.71 1.32
C -2.95 3.45 1.37
N -2.26 2.39 1.75
C -1.00 2.65 2.13
N -0.23 1.64 2.56
C -0.67 0.26 2.56
C -0.61 -0.41 1.19
C -1.37 -1.73 1.27
C -1.07 -2.73 0.15
N -0.94 -2.11 -1.16
C 0.43 -1.80 -1.52
N 0.49 -1.71 -2.97
C 1.85 -1.46 -3.44
C 2.51 -0.24 -2.80
C 2.40 -0.32 -1.28
C 0.96 -0.54 -0.83
C 0.83 -0.55 0.69
N -0.44 3.88 2.13
H -0.83 5.84 1.70
H -3.97 3.28 1.05
H 0.71 1.88 2.81
H -1.69 0.22 2.93
H -0.04 -0.29 3.27
H -1.14 0.24 0.49
H -1.15 -2.22 2.22
H -2.44 -1.50 1.27
H -1.87 -3.46 0.11
H -0.15 -3.28 0.40
H -1.27 -2.75 -1.87
H 1.10 -2.63 -1.24
H -0.11 -0.94 -3.26
H 2.44 -2.36 -3.21
H 1.83 -1.37 -4.52
H 2.00 0.66 -3.15
H 3.55 -0.17 -3.11
H 3.02 -1.15 -0.91
H 2.79 0.59 -0.82
H 0.35 0.29 -1.21
H 1.30 -1.44 1.11
H 1.41 0.31 1.06

Rotational constants (GHz): 0.619, 0.199, 0.177

**c1nn[nH]c1NC[C@@H]1COCN1, C6H11N5O**

23
C6H11N5O
C -0.92 2.98 -0.85
N 0.19 3.77 -0.94
N 1.25 3.05 -0.80
N 0.84 1.77 -0.61
C -0.50 1.69 -0.64
N -1.18 0.49 -0.43
C -0.68 -0.71 -1.11
C 0.19 -1.59 -0.23
C -0.55 -2.10 1.03
O 0.35 -1.89 2.11
C 1.07 -0.73 1.73
N 1.37 -0.89 0.31
H -1.91 3.38 -0.95
H 1.47 1.00 -0.42
H -2.17 0.62 -0.55
H -1.54 -1.29 -1.43
H -0.12 -0.43 -2.01
H 0.53 -2.43 -0.84
H -1.47 -1.52 1.19
H -0.79 -3.16 0.99
H 1.97 -0.67 2.33
H 0.46 0.16 1.87
H 2.17 -1.51 0.23

Rotational constants (GHz): 2.151, 0.588, 0.531